Calculated tautomeric equilibria (isolated molecules, 298.15 K, machine-learned potential, ±0.018 eV)

tautomer A: tautomer B, ΔH (A to B) (eV), ΔG (A to B) (eV)
C=CC(C=COC(F)(F)F)=CO: C=CC(C=O)C=COC(F)(F)F, 0.013, -0.039
C=CC(C=O)=CO: C=CC(C=O)C=O, 0.372, 0.307
C=CC(C=C(C)O)=CO: C=CC(C=O)CC(C)=O, -0.372, -0.428
C=CC(=CO)CC(C)=O: C=CC(C=O)CC(C)=O, -0.029, -0.091
C=CC(C=O)CC(=C)O: C=CC(C=O)CC(C)=O, -0.511, -0.565
C=CC(=CO)CC(=C)O: C=CC(C=O)CC(C)=O, -0.618, -0.689
C=CC(=CO)N(C)C: C=CC(C=O)N(C)C, -0.060, -0.074
C=CC(C=O)NC(=C)O: C=CC(C=O)NC(C)=O, -1.098, -1.153
C=CC(=CO)NC(C)=O: C=CC(C=O)NC(C)=O, 0.095, 0.027
C=CC(=CO)NC(=C)O: C=CC(C=O)NC(C)=O, -1.052, -1.114
C=CC(C=O)N=C(C)O: C=CC(C=O)NC(C)=O, -0.566, -0.578
C=CC(=CO)Oc1ccccc1: C=CC(C=O)Oc1ccccc1, 0.020, -0.009
C=CC(=CO)S(C)(=O)=O: C=CC(C=O)S(C)(=O)=O, 0.048, 0.003
C=CC(=CO)S(C)=O: C=CC(C=O)S(C)=O, 0.136, 0.079